Effects of one substituent (computed, gas phase)

**Length of the C=C bond**

substituent	molecule	length of the C=C bond (Å)
bromo	C=CBr	1.325
phenoxy	C=COc1ccccc1	1.327
difluoromethyl	C=CC(F)F	1.329
carboxymethyl	C=CCC(=O)O	1.331
aminomethyl	C=CCN	1.331
methoxycarbonyl	C=CC(=O)OC	1.332
allyl	C=CCC=C	1.332
cyclopropyl	vinylcyclopropane (C=CC1CC1)	1.333
2-hydroxyethyl	C=CCCO	1.333
cyclobutyl	vinylcyclobutane (C=CC1CCC1)	1.333
methoxy	methyl vinyl ether (C=COC)	1.334
cyano	acrylonitrile (C=CC#N)	1.335
acetyl	C=CC(C)=O	1.335
amino	C=CN	1.335
4-cyanophenyl	C=Cc1ccc(C#N)cc1	1.336
4-(trifluoromethyl)phenyl	C=Cc1ccc(C(F)(F)F)cc1	1.336
4-chlorophenyl	C=Cc1ccc(Cl)cc1	1.336
phenyl	styrene (C=Cc1ccccc1)	1.336
propynyl	C=CC#CC	1.338
trimethylsilyl	C=C[Si](C)(C)C	1.339

**Length of the C=O bond**

substituent	molecule	length of the C=O bond (Å)
trifluoromethyl	COP(=O)(CC(=O)OCC(F)(F)F)OC	1.197
nitro	COP(=O)(CC(=O)OC[N+](=O)[O-])OC	1.199
methoxy	COCOC(=O)CP(=O)(OC)OC	1.199
chloro	COP(=O)(CC(=O)OCCl)OC	1.201
H	COC(=O)CP(=O)(OC)OC	1.206
isopropyl	COP(=O)(CC(=O)OCC(C)C)OC	1.206
dimethylamino	COP(=O)(CC(=O)OCN(C)C)OC	1.206
ethyl	CCCOC(=O)CP(=O)(OC)OC	1.207

substituent	molecule	length of the C=O bond (Å)
chloro	CC(=O)OCNC(=O)NCCl	1.211
nitro	CC(=O)OCNC(=O)NC[N+](=O)[O-]	1.213
acetoxy	CC(=O)OCNC(=O)NCOC(C)=O	1.213
hydroxymethyl	CC(=O)OCNC(=O)NCCO	1.215
H	CNC(=O)NCOC(C)=O	1.215
dimethylamino	CC(=O)OCNC(=O)NCN(C)C	1.215
cyclopropyl	CC(=O)OCNC(=O)NCC1CC1	1.216
methylthio	CSCNC(=O)NCOC(C)=O	1.216
methyl	CCNC(=O)NCOC(C)=O	1.216
methylsulfonyl	CC(=O)OCNC(=O)NCS(C)(=O)=O	1.216
ethyl	CCCNC(=O)NCOC(C)=O	1.216
cyano	CC(=O)OCNC(=O)NCC#N	1.216
tert-butyl	CC(=O)OCNC(=O)NCC(C)(C)C	1.217
benzyl	CC(=O)OCNC(=O)NCCc1ccccc1	1.217
methoxycarbonyl	COC(=O)CNC(=O)NCOC(C)=O	1.217
isopropyl	CC(=O)OCNC(=O)NCC(C)C	1.217
phenyl	CC(=O)OCNC(=O)NCc1ccccc1	1.219
acetamido	CC(=O)NCNC(=O)NCOC(C)=O	1.219
hydroxy	CC(=O)OCNC(=O)NCO	1.219
carbamoyl	CC(=O)OCNC(=O)NCC(N)=O	1.224